Computed isomers (gas phase, 298.15 K)

C11H19NO2S (±0.2 kcal/mol):

{"isomer": "CC(=O)N[C@@H]1CC[C@H]1CO[C@H]1CCCS1", "relative_enthalpy_kcal_per_mol": 2.5}
{"isomer": "CC(=O)N[C@@H]1CC[C@H]1CO[C@@H]1CCCS1", "relative_enthalpy_kcal_per_mol": 1.9}
{"isomer": "CC(=O)N[C@@H]1CC[C@@H]1CO[C@H]1CCCS1", "relative_enthalpy_kcal_per_mol": 1.7}
{"isomer": "CC(=O)N[C@@H]1CC[C@@H]1CO[C@@H]1CCCS1", "relative_enthalpy_kcal_per_mol": 0.0}

C7H12O4S (±0.5 kcal/mol):

{"isomer": "COCCC(=O)C(=O)C[S@@](C)=O", "relative_enthalpy_kcal_per_mol": 32.7}
{"isomer": "CCCC(=O)OC(=O)C[S@@](C)=O", "relative_enthalpy_kcal_per_mol": 0.0}